Computed conformers (gas phase, atoms numbered as in the SMILES, hydrogens last, ±0.4 kJ/mol):

N#CO/N=C(/[C@@H](COCN)C(F)F)[C@H]1CCOC[C@@H]1Cl

{"conformer": "1", "shape": "C2-O3-N4-C5 179°; N4-C5-C6-C7 118°; C5-C6-C7-O8 -176°; C6-C7-O8-C9 178°; C7-O8-C9-N10 72°; C5 on C14 equatorial; Cl20 on C19 equatorial", "delta_e_kj_per_mol": 0.00}
{"conformer": "2", "shape": "C2-O3-N4-C5 178°; N4-C5-C6-C7 107°; C5-C6-C7-O8 51°; C6-C7-O8-C9 178°; C7-O8-C9-N10 179°; C5 on C14 equatorial; Cl20 on C19 equatorial", "delta_e_kj_per_mol": 2.41}
{"conformer": "3", "shape": "C2-O3-N4-C5 178°; N4-C5-C6-C7 116°; C5-C6-C7-O8 -173°; C6-C7-O8-C9 89°; C7-O8-C9-N10 -179°; C5 on C14 equatorial; Cl20 on C19 equatorial", "delta_e_kj_per_mol": 4.66}
{"conformer": "4", "shape": "C2-O3-N4-C5 -178°; N4-C5-C6-C7 -21°; C5-C6-C7-O8 -175°; C6-C7-O8-C9 -174°; C7-O8-C9-N10 -70°", "delta_e_kj_per_mol": 6.73}
{"conformer": "5", "shape": "C2-O3-N4-C5 179°; N4-C5-C6-C7 105°; C5-C6-C7-O8 -51°; C6-C7-O8-C9 -78°; C7-O8-C9-N10 -72°; C5 on C14 equatorial; Cl20 on C19 equatorial", "delta_e_kj_per_mol": 11.75}

N#CO/N=C(/Cl)n1nc(C(F)(F)F)c([N+](=O)[O-])c1Oc1nnon1

{"conformer": "1", "shape": "C2-O3-N4-C5 -178°; N4-C5-N7-N8 -126°; N8-C9-C10-F11 -120°; C9-C14-N15-O16 6°; C14-C18-O19-C20 58°", "delta_e_kj_per_mol": 0.00}
{"conformer": "2", "shape": "C2-O3-N4-C5 175°; N4-C5-N7-N8 127°; N8-C9-C10-F11 121°; C9-C14-N15-O16 -10°; C14-C18-O19-C20 -60°", "delta_e_kj_per_mol": 0.10}
{"conformer": "3", "shape": "C2-O3-N4-C5 177°; N4-C5-N7-N8 125°; N8-C9-C10-F11 0°; C9-C14-N15-O16 -179°; C14-C18-O19-C20 60°", "delta_e_kj_per_mol": 4.20}

N#CO/N=C(/OCc1ccccc1CO)n1ncnn1

{"conformer": "1", "shape": "C2-O3-N4-C5 -173°; N4-C5-O6-C7 -22°; C5-O6-C7-C8 -146°; O6-C7-C8-C9 -92°; C12-C13-C14-O15 129°", "delta_e_kj_per_mol": 0.00}
{"conformer": "2", "shape": "C2-O3-N4-C5 -179°; N4-C5-O6-C7 -19°; C5-O6-C7-C8 -163°; O6-C7-C8-C9 -130°; C12-C13-C14-O15 -134°", "delta_e_kj_per_mol": 2.31}
{"conformer": "3", "shape": "C2-O3-N4-C5 165°; N4-C5-O6-C7 14°; C5-O6-C7-C8 67°; O6-C7-C8-C9 48°; C12-C13-C14-O15 121°", "delta_e_kj_per_mol": 2.66}
{"conformer": "4", "shape": "C2-O3-N4-C5 171°; N4-C5-O6-C7 13°; C5-O6-C7-C8 68°; O6-C7-C8-C9 47°; C12-C13-C14-O15 121°", "delta_e_kj_per_mol": 2.66}
{"conformer": "5", "shape": "C2-O3-N4-C5 176°; N4-C5-O6-C7 11°; C5-O6-C7-C8 163°; O6-C7-C8-C9 124°; C12-C13-C14-O15 131°", "delta_e_kj_per_mol": 5.76}

N#CO/N=C(\OCc1ccccc1CO)n1ncnn1

{"conformer": "1", "shape": "C2-O3-N4-C5 -167°; N4-C5-O6-C7 49°; C5-O6-C7-C8 49°; O6-C7-C8-C9 -110°; C12-C13-C14-O15 35°; hydrogen bond O15-H···N20 2.29 Å", "delta_e_kj_per_mol": 0.00}
{"conformer": "2", "shape": "C2-O3-N4-C5 -178°; N4-C5-O6-C7 41°; C5-O6-C7-C8 141°; O6-C7-C8-C9 86°; C12-C13-C14-O15 -131°; hydrogen bond O15-H···N17 2.15 Å", "delta_e_kj_per_mol": 0.39}
{"conformer": "3", "shape": "C2-O3-N4-C5 178°; N4-C5-O6-C7 147°; C5-O6-C7-C8 -136°; O6-C7-C8-C9 -88°; C12-C13-C14-O15 128°", "delta_e_kj_per_mol": 4.92}

N#CO/N=C\c1cc2c(c(Cl)n1)CSCC[C@@H](B(O)O)C2

{"conformer": "1", "shape": "C2-O3-N4-C5 -179°; N4-C5-C6-C7 -5°; C16-C17-B18-O19 151°; C17-B18-O19-H31 177°; C17-B18-O20-H32 -177°", "delta_e_kj_per_mol": 0.00}
{"conformer": "2", "shape": "C2-O3-N4-C5 -179°; N4-C5-C6-C7 -6°; C16-C17-B18-O19 -28°; C17-B18-O19-H31 -177°; C17-B18-O20-H32 176°", "delta_e_kj_per_mol": 2.54}
{"conformer": "3", "shape": "C2-O3-N4-C5 -179°; N4-C5-C6-C7 -9°; C16-C17-B18-O19 -51°; C17-B18-O19-H31 -178°; C17-B18-O20-H32 179°", "delta_e_kj_per_mol": 2.57}

N#CO/N=C\c1ccnn1C(=O)Nc1ccncc1

{"conformer": "1", "shape": "C2-O3-N4-C5 180°; N4-C5-C6-C7 1°; N9-N10-C11-O12 179°; N10-C11-N13-C14 -180°; C11-N13-C14-C15 -2°; hydrogen bond N13-H···N9 2.05 Å", "delta_e_kj_per_mol": 0.00}
{"conformer": "2", "shape": "C2-O3-N4-C5 177°; N4-C5-C6-C7 113°; N9-N10-C11-O12 170°; N10-C11-N13-C14 178°; C11-N13-C14-C15 7°; hydrogen bond N13-H···N9 2.10 Å", "delta_e_kj_per_mol": 15.82}